**Reaction enthalpies from bond strengths (calculated, isolated molecules, 298.15 K, bond dissociation enthalpies in kcal/mol, machine-learned potential, ±0.6 kcal/mol)**

N#Cc1cccc(NC(=O)CC(N)=O)c1 + [H][H] -> NC(=O)CC=O + N#Cc1cccc(N)c1
Broken: C-N in N#Cc1cccc(NC(=O)CC(N)=O)c1 88.4, H-H in [H][H] 104.1
Formed: C-H in NC(=O)CC=O 90.2, N-H in N#Cc1cccc(N)c1 92.9
ΔH = 192.5 - 183.1 = 9.4 kcal/mol